Tautomeric equilibria (calculated, isolated molecules, 298.15 K, ±0.5 kcal/mol)

tautomer A: tautomer B, ΔH (A to B) (kcal/mol), ΔG (A to B) (kcal/mol)
CC(=O)CC(O)=COC(C)=O: CC(=O)CC(=O)COC(C)=O, -10.4, -10.0
C=C(O)OCC(=O)C=C(C)O: CC(=O)CC(=O)COC(C)=O, -23.3, -24.4
CC(=O)OC=C(O)C=C(C)O: CC(=O)CC(=O)COC(C)=O, -13.4, -13.3
C=C(O)CC(O)=COC(C)=O: CC(=O)CC(=O)COC(C)=O, -21.0, -21.0